Conformers, computed (isolated molecules, atoms numbered as in the SMILES, hydrogens last, from a machine-learned potential, ±0.4 kJ/mol)

C=C(C)[C@@H]1CC[C@@H](B(O)O)C1:

conformer  shape                                                                      ΔE (kJ/mol)
1          C1-C2-C4-C5 -124°; C6-C7-B8-O9 79°; C7-B8-O9-H23 -177°; C7-B8-O10-H24 -2°  0.0
2          C1-C2-C4-C5 -124°; C6-C7-B8-O9 76°; C7-B8-O9-H23 3°; C7-B8-O10-H24 177°    0.9
3          C1-C2-C4-C5 -133°; C6-C7-B8-O9 88°; C7-B8-O9-H23 4°; C7-B8-O10-H24 176°    1.3

C=C(C)[C@@H]1CC[C@@H](C#N)C1:

conformer  shape              ΔE (kJ/mol)
1          C1-C2-C4-C5 120°   0.0
2          C1-C2-C4-C5 -1°    0.2
3          C1-C2-C4-C5 12°    0.4
4          C1-C2-C4-C5 -115°  1.1
5          C1-C2-C4-C5 -125°  1.2